Electron affinities of radicals (calculated, gas phase, 298.15 K, ±0.5 kcal/mol):

radical,anion,electron affinity (kcal/mol)
CC(=O)[CH]c1ncccc1O,CC(=O)[CH-]c1ncccc1O,58.8
CC(=O)Cc1ncccc1[O],CC(=O)Cc1ncccc1[O-],66.1